## Tautomeric equilibria, calculated (gas phase, 298.15 K, ±0.016 to 0.04 eV)

tautomer A                           tautomer B                           ΔH (A to B) (eV)  ΔG (A to B) (eV)
CNc1cccnc1C(=O)OC                    CN=C1C=CC=NC1C(=O)OC                 1.364             1.350
CNc1cccnc1C(=O)OC                    CN=C1CC=CN=C1C(=O)OC                 1.439             1.402
CSc1nc(O)cc(N(C)C)n1                 CSc1nc(=O)cc(N(C)C)[nH]1             0.578             0.585
CSc1nc(O)cc(N(C)C)n1                 CSc1nc(N(C)C)cc(=O)[nH]1             0.030             0.029
CSc1nc(O)cc(N(C)C)n1                 CSC1=NC(=O)CC(N(C)C)=N1              0.516             0.478
CC(=O)Nc1cccnc1C(C)C                 CC(O)=Nc1cccnc1C(C)C                 0.419             0.434
CC(=O)Nc1cccnc1C(C)C                 CC(=O)NC1=CC=CNC1=C(C)C              1.118             1.081
CC(=O)Nc1cccnc1C(C)C                 C=C(O)NC1=CC=CNC1=C(C)C              2.125             2.127
CC(=O)Nc1cccnc1C(C)C                 CC(O)=NC1=CC=CNC1=C(C)C              1.487             1.467
C#CCN(C)C(=O)CCc1ccccc1              C#CCN(C)C(O)=CCc1ccccc1              1.014             1.034
C=Cc1ccc(OC(C)=O)cc1                 C=Cc1ccc(OC(=C)O)cc1                 1.053             1.073
CC(=O)Nc1cccc(C(=O)Oc2cccc(Br)c2)c1  CC(O)=Nc1cccc(C(=O)Oc2cccc(Br)c2)c1  0.432             0.455
CC(=O)Nc1cccc(C(=O)Oc2cccc(Br)c2)c1  C=C(O)Nc1cccc(C(=O)Oc2cccc(Br)c2)c1  1.054             1.084
O=CCCCCC=O                           OC=CCCC=CO                           0.703             0.738
O=CCCCCC=O                           O=CCCCC=CO                           0.366             0.414
O=[N+]([O-])CN=CCF                   [O-][N+](O)=CN=CCF                   0.315             0.348
C=CCC(=O)CC(C)=O                     C=CCC(=O)C=C(C)O                     -0.153            -0.105
C=CCC(=O)CC(C)=O                     C=C(O)C=C(O)C=CC                     0.397             0.449
C=CCC(=O)CC(C)=O                     C=CC=C(O)C=C(C)O                     0.371             0.415
C=CCC(=O)CC(C)=O                     C=CC=C(O)CC(C)=O                     0.145             0.186
CC(=O)Nc1ccccc1CO                    CC(O)=Nc1ccccc1CO                    0.466             0.492
CC(=O)Nc1ccccc1CO                    C=C(O)Nc1ccccc1CO                    1.053             1.079
NCCC(=O)c1cccc(Br)c1                 NCC=C(O)c1cccc(Br)c1                 0.301             0.318
CCc1cc(C(C)=O)[nH]n1                 C=C(O)C1C=C(CC)N=N1                  1.829             1.853
CCc1cc(C(C)=O)[nH]n1                 C=C(O)c1cc(CC)[nH]n1                 0.491             0.522
CCc1cc(C(C)=O)[nH]n1                 C=C(O)c1cc(CC)n[nH]1                 0.572             0.594
CCc1cc(C(C)=O)[nH]n1                 CCC1=CC(C(C)=O)N=N1                  1.312             1.311